Relaxed molecules: computed positions (bohr); atoms in the order of the SMILES, hydrogens last

atom x y z
C1 -6.841 -0.961 1.587
C2 -4.380 -0.352 1.486
C3 -3.010 -0.365 -0.871
C4 -0.539 0.179 -1.258
O5 0.446 -0.089 -3.610
C6 1.186 0.943 0.794
O7 0.864 0.761 3.042
S8 4.256 2.430 -0.111
C9 5.987 -0.460 0.373
O10 4.302 2.964 -2.888
H11 -7.861 -0.935 3.353
H12 -7.867 -1.501 -0.096
H13 -3.383 0.160 3.191
H14 -4.061 -0.855 -2.561
H15 1.908 1.030 -3.817
H16 5.276 -1.895 -0.915
H17 5.761 -1.024 2.337
H18 7.953 -0.032 -0.036

Bonds of each atom but hydrogen, with their lengths:
C1: C2 2.537, H11 2.040, H12 2.044
C2: C1 2.537, C3 2.726, H13 2.040
C3: C2 2.726, C4 2.560, H14 2.050
C4: C3 2.560, O5 2.564, C6 2.787
O5: C4 2.564, H15 1.853
C6: C4 2.787, O7 2.278, S8 3.529
O7: C6 2.278
S8: C6 3.529, C9 3.403, O10 2.828
C9: S8 3.403, H16 2.055, H17 2.056, H18 2.053
O10: S8 2.828

Double bonds: C1=C2, C3=C4, C6=O7, S8=O10

C3=C4 E: C2 and O5 on opposite sides

SMILES: C=C/C=C(/O)C(=O)[S@@](C)=O

---

atom x y z
C1 -1.192 -0.725 -4.283
C2 -2.618 0.313 -2.465
C3 -4.798 2.020 -3.089
C4 -2.138 -0.164 0.221
C5 -3.676 0.827 1.922
O6 -5.004 1.673 3.461
C7 0.050 -1.741 1.167
C8 2.622 -0.419 1.014
C9 2.712 1.882 2.738
C10 4.705 -2.285 1.691
H11 -1.604 -0.352 -6.248
H12 0.388 -1.949 -3.869
H13 -5.018 2.211 -5.122
H14 -4.514 3.897 -2.285
H15 -6.560 1.278 -2.314
H16 0.097 -3.492 0.074
H17 -0.286 -2.288 3.131
H18 2.905 0.215 -0.932
H19 4.527 2.842 2.587
H20 1.234 3.236 2.264
H21 2.456 1.317 4.707
H22 4.467 -2.959 3.625
H23 4.684 -3.925 0.442
H24 6.562 -1.403 1.557

Bonds of each atom but hydrogen, with their lengths:
C1: C2 2.533, H11 2.042, H12 2.041
C2: C1 2.533, C3 2.838, C4 2.770
C3: C2 2.838, H13 2.054, H14 2.062, H15 2.063
C4: C2 2.770, C5 2.498, C7 2.858
C5: C4 2.498, O6 2.202
O6: C5 2.202
C7: C4 2.858, C8 2.896, H16 2.065, H17 2.066
C8: C7 2.896, C9 2.877, C10 2.877, H18 2.066
C9: C8 2.877, H19 2.059, H20 2.060, H21 2.064
C10: C8 2.877, H22 2.062, H23 2.062, H24 2.060

Double bonds: C1=C2, C4=C5, C5=O6

SMILES: C=C(C)C(=C=O)CC(C)C